**Interaction energies (calculated, gas phase, molecules kept rigid in the shapes that they have in contact, zero with the same shapes far apart, ±0.4 kJ/mol)**

**C#CCC[SiH2]N and F, N···H**

distance (Å): interaction energy (kJ/mol)
- 1.31: -9.9
- 1.51: -43.1
- 1.71: -50.0
- 1.91: -46.4
- 2.11: -39.4
- 2.41: -28.5
- 2.71: -19.8
- 3.21: -10.4
- 3.71: -5.4
- 4.71: -1.7
- 5.71: -0.7
- 7.71: -0.4

**O=CC/C=C/Cl and CC=O, C···O**

- 2.50: -18.1
- 2.70: -27.4
- 2.90: -29.5
- 3.10: -28.2
- 3.30: -25.6
- 3.60: -21.1
- 3.90: -17.0
- 4.40: -11.8
- 4.90: -8.3
- 5.90: -4.3
- 6.90: -2.5
- 8.90: -1.1

**C#CCC1CC1 and CCO, C···H**

- 2.01: -13.9
- 2.21: -19.6
- 2.41: -20.9
- 2.61: -20.1
- 2.81: -18.5
- 3.11: -15.7
- 3.41: -13.1
- 3.91: -9.4
- 4.41: -6.6
- 5.41: -2.9
- 6.41: -1.2
- 8.41: -0.3

**CS(C)(=O)=O and c1ccc2ccccc2c1, C···C**

- 3.18: -13.6
- 3.38: -22.2
- 3.58: -24.1
- 3.78: -22.8
- 3.98: -20.3
- 4.28: -16.2
- 4.58: -12.7
- 5.08: -8.4
- 5.58: -5.8
- 6.58: -3.0
- 7.58: -1.7
- 9.58: -0.7

**C[NH3+] and C1CCCCC1, H···C**

- 1.77: -18.2
- 1.97: -34.5
- 2.17: -38.1
- 2.37: -36.1
- 2.57: -31.9
- 2.87: -25.1
- 3.17: -19.4
- 3.67: -12.6
- 4.17: -8.5
- 5.17: -4.3
- 6.17: -2.4
- 8.17: -0.9

**C[N+](C)(C)C and c1ccsc1, H···S**

- 2.52: -31.5
- 2.72: -37.5
- 2.92: -39.0
- 3.12: -38.0
- 3.32: -35.6
- 3.62: -31.0
- 3.92: -26.4
- 4.42: -20.0
- 4.92: -15.2
- 5.92: -9.1
- 6.92: -5.5
- 8.92: -2.4